Computed conformers (gas phase, atoms numbered as in the SMILES, hydrogens last, ±0.1 kcal/mol)

C[C@@]1(CSc2cc3cnncc3cn2)C[C@H](/C=N\O)CO1:

conformer	shape	ΔE (kcal/mol)
1	C1-C2-C3-S4 -175°; C2-C3-S4-C5 -102°; C3-S4-C5-C6 -178°; C15-C16-C17-N18 100°; C17-N18-O19-H35 178°	0.00
2	C1-C2-C3-S4 -63°; C2-C3-S4-C5 -85°; C3-S4-C5-C6 159°; C15-C16-C17-N18 83°; C17-N18-O19-H35 178°	0.42
3	C1-C2-C3-S4 63°; C2-C3-S4-C5 95°; C3-S4-C5-C6 -170°; C15-C16-C17-N18 121°; C17-N18-O19-H35 -180°	1.58
4	C1-C2-C3-S4 62°; C2-C3-S4-C5 95°; C3-S4-C5-C6 -171°; C15-C16-C17-N18 138°; C17-N18-O19-H35 -179°	1.63
5	C1-C2-C3-S4 -57°; C2-C3-S4-C5 99°; C3-S4-C5-C6 -178°; C15-C16-C17-N18 84°; C17-N18-O19-H35 178°	1.68

C=CC[C@@H]1C(=O)NC(=O)[C@@H]1CCl:

conformer	shape	ΔE (kcal/mol)
1	C1-C2-C3-C4 -126°; C2-C3-C4-C5 -168°; C8-C10-C11-Cl12 -57°	0.00
2	C1-C2-C3-C4 4°; C2-C3-C4-C5 -168°; C8-C10-C11-Cl12 -55°	0.19
3	C1-C2-C3-C4 126°; C2-C3-C4-C5 52°; C8-C10-C11-Cl12 171°	0.35
4	C1-C2-C3-C4 -108°; C2-C3-C4-C5 53°; C8-C10-C11-Cl12 171°	0.76
5	C1-C2-C3-C4 115°; C2-C3-C4-C5 -166°; C8-C10-C11-Cl12 -57°	1.14

C=CC[C@@H]1C(=O)NC(=O)[C@H]1CCl:

conformer	shape	ΔE (kcal/mol)
1	C1-C2-C3-C4 -115°; C2-C3-C4-C5 -177°; C8-C10-C11-Cl12 64°	0.00
2	C1-C2-C3-C4 112°; C2-C3-C4-C5 58°; C8-C10-C11-Cl12 64°	0.19
3	C1-C2-C3-C4 113°; C2-C3-C4-C5 60°; C8-C10-C11-Cl12 -178°	0.40
4	C1-C2-C3-C4 -104°; C2-C3-C4-C5 60°; C8-C10-C11-Cl12 63°	1.20
5	C1-C2-C3-C4 115°; C2-C3-C4-C5 -178°; C8-C10-C11-Cl12 63°	1.25

COC(=O)c1cc(/C=N/O)nc(/N=N/C2CCCC2)c1:

conformer	shape	ΔE (kcal/mol)
1	C1-O2-C3-O4 0°; O2-C3-C5-C6 -4°; C6-C7-C8-N9 0°; C8-N9-O10-H26 180°; N11-C12-N13-N14 153°	0.00
2	C1-O2-C3-O4 0°; O2-C3-C5-C6 1°; C6-C7-C8-N9 0°; C8-N9-O10-H26 180°; N11-C12-N13-N14 -160°	0.30
3	C1-O2-C3-O4 0°; O2-C3-C5-C6 1°; C6-C7-C8-N9 0°; C8-N9-O10-H26 180°; N11-C12-N13-N14 38°	0.91
4	C1-O2-C3-O4 0°; O2-C3-C5-C6 178°; C6-C7-C8-N9 0°; C8-N9-O10-H26 180°; N11-C12-N13-N14 -35°	0.95

COC(=O)c1cc(/C=N\O)nc(/N=N/C2CCCC2)c1:

conformer	shape	ΔE (kcal/mol)
1	C1-O2-C3-O4 0°; O2-C3-C5-C6 178°; C6-C7-C8-N9 178°; C8-N9-O10-H26 1°; N11-C12-N13-N14 18°; hydrogen bond O10-H···N11 1.73 Å	0.00
2	C1-O2-C3-O4 0°; O2-C3-C5-C6 0°; C6-C7-C8-N9 177°; C8-N9-O10-H26 1°; N11-C12-N13-N14 21°; hydrogen bond O10-H···N11 1.73 Å	0.25
3	C1-O2-C3-O4 0°; O2-C3-C5-C6 -179°; C6-C7-C8-N9 180°; C8-N9-O10-H26 0°; N11-C12-N13-N14 -158°; hydrogen bond O10-H···N11 1.76 Å	0.31
4	C1-O2-C3-O4 0°; O2-C3-C5-C6 -3°; C6-C7-C8-N9 -177°; C8-N9-O10-H26 -1°; N11-C12-N13-N14 -22°; hydrogen bond O10-H···N11 1.73 Å	0.34
5	C1-O2-C3-O4 1°; O2-C3-C5-C6 -178°; C6-C7-C8-N9 -2°; C8-N9-O10-H26 -180°; N11-C12-N13-N14 -156°	1.32

C#C[C@@H]1CC[C@@](C=C)(C(=O)[C@@H](C)C2(F)CCCCC2)NC1:

conformer	shape	ΔE (kcal/mol)
1	C5-C6-C7-C8 -145°; C5-C6-C9-O10 -30°; C6-C9-C11-C12 125°; C9-C11-C13-F14 57°	0.00
2	C5-C6-C7-C8 12°; C5-C6-C9-O10 -3°; C6-C9-C11-C12 108°; C9-C11-C13-F14 170°	0.75
3	C5-C6-C7-C8 -109°; C5-C6-C9-O10 125°; C6-C9-C11-C12 116°; C9-C11-C13-F14 48°	0.88
4	C5-C6-C7-C8 -142°; C5-C6-C9-O10 104°; C6-C9-C11-C12 111°; C9-C11-C13-F14 173°	1.26